# Isomers, calculated (gas phase, 298.15 K)

## C15H25N3O3 (±0.9 kcal/mol)

isomer,ΔH relative to the lowest isomer listed (kcal/mol)
CN([C@@H]1C[C@@H]2CO[C@@H]3CCN[C@@H]3[C@@H]2O1)[C@@H]1CC[C@H]1C(N)=O,15.3
O=C(O)[C@@H]1CCC[C@H](CC[C@H](CCO)c2c[nH]nn2)CC1,0.0

## C7H6BrClF5NO2S (±0.3 kcal/mol)

isomer,ΔH relative to the lowest isomer listed (kcal/mol)
NS(=O)(=O)[C@@]1(Cl)[C@@H](C(F)(F)F)[C@@]2(Br)CC(F)(F)[C@@H]21,48.0
NS(=O)(=O)[C@@]1(Cl)[C@@H](C(F)(F)F)[C@]2(Br)CC(F)(F)[C@@H]21,1.3
NS(=O)(=O)[C@@]1(Cl)[C@H](C(F)(F)F)[C@@]2(Br)CC(F)(F)[C@H]21,0.0

## C12H17NO (±0.2 kcal/mol)

isomer,ΔH relative to the lowest isomer listed (kcal/mol)
COc1ccc([C@@H]2N[C@H]2C(C)C)cc1,1.5
COc1ccc([C@@H]2N[C@@H]2C(C)C)cc1,0.0